Deprotonation enthalpy by substituent (calculated, gas phase, 298.15 K, machine-learned potential, ±0.6 kcal/mol)

| substituent | molecule | product | deprotonation enthalpy (kcal/mol) |
| --- | --- | --- | --- |
| nitro | CC(=O)NC(NC(=O)c1ccccc1)[N+](=O)[O-] | CC(=O)N[C-](NC(=O)c1ccccc1)[N+](=O)[O-] | 338.2 |
| formyl | CC(=O)NC(C=O)NC(=O)c1ccccc1 | CC(=O)N[C-](C=O)NC(=O)c1ccccc1 | 344.0 |
| acetyl | CC(=O)NC(NC(=O)c1ccccc1)C(C)=O | CC(=O)N[C-](NC(=O)c1ccccc1)C(C)=O | 349.6 |
| methylsulfonyl | CC(=O)NC(NC(=O)c1ccccc1)S(C)(=O)=O | CC(=O)N[C-](NC(=O)c1ccccc1)S(C)(=O)=O | 349.8 |
| carboxy | CC(=O)NC(NC(=O)c1ccccc1)C(=O)O | CC(=O)N[C-](NC(=O)c1ccccc1)C(=O)O | 350.3 |
| cyano | CC(=O)NC(C#N)NC(=O)c1ccccc1 | CC(=O)N[C-](C#N)NC(=O)c1ccccc1 | 352.8 |
| methoxycarbonyl | COC(=O)C(NC(C)=O)NC(=O)c1ccccc1 | COC(=O)[C-](NC(C)=O)NC(=O)c1ccccc1 | 356.5 |
| carbamoyl | CC(=O)NC(NC(=O)c1ccccc1)C(N)=O | CC(=O)N[C-](NC(=O)c1ccccc1)C(N)=O | 356.7 |